Calculated bond strengths (gas phase, 298.15 K, ±3 kJ/mol):

**CC(=O)NC(N)=O**

bond,radicals formed,bond dissociation enthalpy (kJ/mol)
C-C,[CH3] + NC(=O)N[C]=O,377.8
C-N,C[C]=O + [NH]C(N)=O,428.0
C-N,CC([NH])=O + N[C]=O,436.0
C-N,CC(=O)N[C]=O + [NH2],429.9
C-H,[CH2]C(=O)NC(N)=O + [H],411.2
N-H,CC(=O)[N]C(N)=O + [H],486.2
N-H,CC(=O)NC([NH])=O + [H],480.5

**CC(=O)Nc1cc(OC(C)=O)cc(C(=O)O)n1**

bond,radicals formed,bond dissociation enthalpy (kJ/mol)
C-C,[CH3] + CC(=O)Oc1cc(N[C]=O)nc(C(=O)O)c1,375.1
C-N,C[C]=O + CC(=O)Oc1cc([NH])nc(C(=O)O)c1,369.0
C-N,CC([NH])=O + CC(=O)Oc1c[c]nc(C(=O)O)c1,468.0
C-O,CC(=O)Nc1c[c]cc(C(=O)O)n1 + CC([O])=O,419.2
C-O,CC(=O)Nc1cc([O])cc(C(=O)O)n1 + C[C]=O,354.0
C-C,CC(=O)Nc1cc(O[C]=O)cc(C(=O)O)n1 + [CH3],393.4
C-C,CC(=O)Nc1cc(OC(C)=O)c[c]n1 + O=[C]O,427.8
C-O,CC(=O)Nc1cc(OC(C)=O)cc([C]=O)n1 + [OH],467.3
C-H,[CH2]C(=O)Nc1cc(OC(C)=O)cc(C(=O)O)n1 + [H],410.3
N-H,CC(=O)[N]c1cc(OC(C)=O)cc(C(=O)O)n1 + [H],438.3
C-H,CC(=O)Nc1[c]c(OC(C)=O)cc(C(=O)O)n1 + [H],487.4
C-H,[CH2]C(=O)Oc1cc(NC(C)=O)nc(C(=O)O)c1 + [H],412.3
C-H,CC(=O)Nc1cc(OC(C)=O)[c]c(C(=O)O)n1 + [H],491.0
O-H,CC(=O)Nc1cc(OC(C)=O)cc(C([O])=O)n1 + [H],466.2

**NC(=O)CC(=O)Cc1ccc(Cl)cc1**

bond,radicals formed,bond dissociation enthalpy (kJ/mol)
C-N,[NH2] + O=[C]CC(=O)Cc1ccc(Cl)cc1,419.3
C-C,N[C]=O + [CH2]C(=O)Cc1ccc(Cl)cc1,344.6
C-C,[CH2]C(N)=O + O=[C]Cc1ccc(Cl)cc1,342.2
C-C,NC(=O)C[C]=O + [CH2]c1ccc(Cl)cc1,303.2
C-C,[CH2]C(=O)CC(N)=O + Clc1cc[c]cc1,406.0
C-Cl,NC(=O)CC(=O)Cc1cc[c]cc1 + [Cl],405.3
N-H,[NH]C(=O)CC(=O)Cc1ccc(Cl)cc1 + [H],476.8
C-H,NC(=O)[CH]C(=O)Cc1ccc(Cl)cc1 + [H],381.2
C-H,NC(=O)CC(=O)[CH]c1ccc(Cl)cc1 + [H],346.9
C-H,NC(=O)CC(=O)Cc1[c]cc(Cl)cc1 + [H],474.2
C-H,NC(=O)CC(=O)Cc1c[c]c(Cl)cc1 + [H],479.6

**FC(F)(F)c1ccc2ccc(C3CC3)nc2c1**

bond,radicals formed,bond dissociation enthalpy (kJ/mol)
C-F,[F] + F[C](F)c1ccc2ccc(C3CC3)nc2c1,494.9
C-C,F[C](F)F + [c]1ccc2ccc(C3CC3)nc2c1,462.4
C-C,FC(F)(F)c1ccc2cc[c]nc2c1 + [CH]1CC1,463.6
C-H,FC(F)(F)c1[c]cc2ccc(C3CC3)nc2c1 + [H],479.2
C-H,FC(F)(F)c1c[c]c2ccc(C3CC3)nc2c1 + [H],473.9
C-H,FC(F)(F)c1ccc2[c]cc(C3CC3)nc2c1 + [H],471.0
C-H,FC(F)(F)c1ccc2c[c]c(C3CC3)nc2c1 + [H],473.3
C-H,FC(F)(F)c1ccc2ccc([C]3CC3)nc2c1 + [H],422.0
C-H,FC(F)(F)c1ccc2ccc(C3[CH]C3)nc2c1 + [H],460.4
C-H,FC(F)(F)c1[c]c2nc(C3CC3)ccc2cc1 + [H],486.8

**NC(O)(Cc1cccs1)c1ccc(F)cc1**

bond,radicals formed,bond dissociation enthalpy (kJ/mol)
C-N,[NH2] + O[C](Cc1cccs1)c1ccc(F)cc1,330.5
C-O,N[C](Cc1cccs1)c1ccc(F)cc1 + [OH],359.4
C-C,N[C](O)c1ccc(F)cc1 + [CH2]c1cccs1,263.1
C-C,[CH2]C(N)(O)c1ccc(F)cc1 + [c]1cccs1,464.2
C-C,N[C](O)Cc1cccs1 + Fc1cc[c]cc1,417.2
C-F,NC(O)(Cc1cccs1)c1cc[c]cc1 + [F],530.5
N-H,[NH]C(O)(Cc1cccs1)c1ccc(F)cc1 + [H],433.8
O-H,NC([O])(Cc1cccs1)c1ccc(F)cc1 + [H],444.7
C-H,NC(O)([CH]c1cccs1)c1ccc(F)cc1 + [H],375.1
C-H,NC(O)(Cc1[c]ccs1)c1ccc(F)cc1 + [H],483.3
C-H,NC(O)(Cc1c[c]cs1)c1ccc(F)cc1 + [H],483.1
C-H,NC(O)(Cc1cc[c]s1)c1ccc(F)cc1 + [H],492.9
C-H,NC(O)(Cc1cccs1)c1[c]cc(F)cc1 + [H],473.6
C-H,NC(O)(Cc1cccs1)c1c[c]c(F)cc1 + [H],481.1

**CCc1oc(S)cc1CO**

bond,radicals formed,bond dissociation enthalpy (kJ/mol)
C-C,[CH3] + [CH2]c1oc(S)cc1CO,310.6
C-C,[CH2]C + OCc1[c]oc(S)c1,466.7
C-S,CCc1o[c]cc1CO + [SH],396.4
C-C,CCc1[c]cc(S)o1 + [CH2]O,443.5
C-O,[CH2]c1cc(S)oc1CC + [OH],343.0
C-H,[CH2]Cc1oc(S)cc1CO + [H],427.6
C-H,C[CH]c1oc(S)cc1CO + [H],350.0
S-H,CCc1oc([S])cc1CO + [H],299.1
C-H,CCc1oc(S)[c]c1CO + [H],504.2
C-H,CCc1oc(S)cc1[CH]O + [H],360.3
O-H,CCc1oc(S)cc1C[O] + [H],444.3